**Conformers (calculated, gas phase, atoms numbered as in the SMILES, hydrogens last, ±0.1 kcal/mol)**

**CO[C@]1(OCCBr)CC[C@H](S)[C@]1(/C=N/c1cnc[nH]1)N(N)C(N)=O**

conformer,shape,energy above the lowest (kcal/mol)
1,C1-O2-C3-O4 -51°; O2-C3-O4-C5 -60°; C3-O4-C5-C6 -119°; O4-C5-C6-Br7 -178°; C9-C10-S11-H37 175°; hydrogen bond N19-H···O24 2.14 Å,0.00
2,C1-O2-C3-O4 56°; O2-C3-O4-C5 -111°; C3-O4-C5-C6 178°; O4-C5-C6-Br7 -65°; C9-C10-S11-H37 158°; hydrogen bond N21-H···O4 2.29 Å; hydrogen bond N21-H···O2 2.14 Å,4.45
3,C1-O2-C3-O4 -56°; O2-C3-O4-C5 -85°; C3-O4-C5-C6 63°; O4-C5-C6-Br7 70°; C9-C10-S11-H37 170°; hydrogen bond N19-H···O24 2.21 Å,4.80
4,C1-O2-C3-O4 -55°; O2-C3-O4-C5 -68°; C3-O4-C5-C6 180°; O4-C5-C6-Br7 63°; C9-C10-S11-H37 -40°,5.50
5,C1-O2-C3-O4 -52°; O2-C3-O4-C5 -78°; C3-O4-C5-C6 171°; O4-C5-C6-Br7 63°; C9-C10-S11-H37 -40°,5.75

**CO[C@]1(OCCBr)CC[C@H](S)[C@]1(/C=N\c1cnc[nH]1)N(N)C(N)=O**

conformer,shape,energy above the lowest (kcal/mol)
1,C1-O2-C3-O4 59°; O2-C3-O4-C5 -113°; C3-O4-C5-C6 172°; O4-C5-C6-Br7 -178°; C9-C10-S11-H37 150°; hydrogen bond N19-H···O24 1.94 Å; hydrogen bond N21-H···O2 2.15 Å,0.00
2,C1-O2-C3-O4 -53°; O2-C3-O4-C5 -64°; C3-O4-C5-C6 -102°; O4-C5-C6-Br7 -59°; C9-C10-S11-H37 153°; hydrogen bond N19-H···O24 1.89 Å,3.68

**CO[C@]1(OCCBr)CC[C@@H](S)[C@]1(/C=N\c1cnc[nH]1)N(N)C(N)=O**

conformer,shape,energy above the lowest (kcal/mol)
1,C1-O2-C3-O4 63°; O2-C3-O4-C5 -135°; C3-O4-C5-C6 179°; O4-C5-C6-Br7 173°; C9-C10-S11-H37 166°; hydrogen bond N21-H···O2 2.14 Å; hydrogen bond N21-H···O4 2.27 Å,0.00
2,C1-O2-C3-O4 101°; O2-C3-O4-C5 -62°; C3-O4-C5-C6 -170°; O4-C5-C6-Br7 -176°; C9-C10-S11-H37 166°; hydrogen bond N21-H···O2 2.06 Å; hydrogen bond N21-H···O4 2.26 Å,2.96
3,C1-O2-C3-O4 157°; O2-C3-O4-C5 -52°; C3-O4-C5-C6 106°; O4-C5-C6-Br7 64°; C9-C10-S11-H37 83°,7.04

**CO[C@]1(OCCN)CCCc2nocc21**

conformer,shape,energy above the lowest (kcal/mol)
1,C1-O2-C3-O4 57°; O2-C3-O4-C5 58°; C3-O4-C5-C6 -171°; O4-C5-C6-N7 61°; C5-C6-N7-H23 -67°,0.00
2,C1-O2-C3-O4 62°; O2-C3-O4-C5 76°; C3-O4-C5-C6 -80°; O4-C5-C6-N7 83°; C5-C6-N7-H23 -71°; hydrogen bond N7-H···O2 2.07 Å,1.40
3,C1-O2-C3-O4 -60°; O2-C3-O4-C5 -61°; C3-O4-C5-C6 166°; O4-C5-C6-N7 180°; C5-C6-N7-H23 -169°,1.72
4,C1-O2-C3-O4 64°; O2-C3-O4-C5 44°; C3-O4-C5-C6 148°; O4-C5-C6-N7 -67°; C5-C6-N7-H23 -180°,2.31
5,C1-O2-C3-O4 -59°; O2-C3-O4-C5 -56°; C3-O4-C5-C6 -111°; O4-C5-C6-N7 -177°; C5-C6-N7-H23 -74°,2.71

**CO[C@@]1(OCCS)CC[C@](B(O)O)(C(=O)c2nc[nH]n2)CC1**

conformer,shape,energy above the lowest (kcal/mol)
1,C1-O2-C3-O4 62°; O2-C3-O4-C5 62°; C3-O4-C5-C6 -165°; O4-C5-C6-S7 -180°; C5-C6-S7-H30 67°; O2 on C3 axial; O4 on C3 equatorial; B11 on C10 equatorial; C14 on C10 axial,0.00
2,C1-O2-C3-O4 63°; O2-C3-O4-C5 56°; C3-O4-C5-C6 159°; O4-C5-C6-S7 -69°; C5-C6-S7-H30 -80°; hydrogen bond O13-H···N17 2.00 Å,2.03
3,C1-O2-C3-O4 62°; O2-C3-O4-C5 60°; C3-O4-C5-C6 -174°; O4-C5-C6-S7 -177°; C5-C6-S7-H30 -66°; hydrogen bond O12-H···N20 2.11 Å,2.62
4,C1-O2-C3-O4 63°; O2-C3-O4-C5 75°; C3-O4-C5-C6 -70°; O4-C5-C6-S7 -171°; C5-C6-S7-H30 -169°; O2 on C3 axial; O4 on C3 equatorial; B11 on C10 equatorial; C14 on C10 axial,3.12

**COC1(Oc2ccc(SC)c(NO)c2OC(F)(F)F)CCCCC1**

conformer,shape,energy above the lowest (kcal/mol)
1,C1-O2-C3-O4 -60°; O2-C3-O4-C5 -70°; C3-O4-C5-C6 40°; C7-C8-S9-C10 107°; C8-C11-N12-O13 -66°; O2 on C3 equatorial; O4 on C3 axial,0.00
2,C1-O2-C3-O4 60°; O2-C3-O4-C5 65°; C3-O4-C5-C6 -29°; C7-C8-S9-C10 105°; C8-C11-N12-O13 -136°; O2 on C3 axial; O4 on C3 equatorial,1.17
3,C1-O2-C3-O4 59°; O2-C3-O4-C5 62°; C3-O4-C5-C6 -24°; C7-C8-S9-C10 -100°; C8-C11-N12-O13 -114°; O2 on C3 equatorial; O4 on C3 axial,1.22
4,C1-O2-C3-O4 -60°; O2-C3-O4-C5 -64°; C3-O4-C5-C6 30°; C7-C8-S9-C10 -106°; C8-C11-N12-O13 65°; O2 on C3 axial; O4 on C3 equatorial,1.49
5,C1-O2-C3-O4 -63°; O2-C3-O4-C5 -162°; C3-O4-C5-C6 -85°; C7-C8-S9-C10 106°; C8-C11-N12-O13 -68°; O2 on C3 axial; O4 on C3 equatorial,5.29